Isomers (calculated, gas phase, 298.15 K)

C19H32O4 (±1 kcal/mol):

isomer                                                     enthalpy above the lowest of these (kcal/mol)
COC[C@@](C)(COCCC(=O)[C@@H]1CC[C@@H]2CCC[C@@H]21)C1COC1    60.9
COC(=O)[C@@H]1CCCC[C@@]2(C(=O)OC)[C@@H]1CCC[C@H]2C(C)(C)C  0.0

C10H10O3 (±0.2 kcal/mol):

isomer                 enthalpy above the lowest of these (kcal/mol)
COC(=O)/C=C\Oc1ccccc1  3.4
COC(=O)/C=C/Oc1ccccc1  0.0

C12H16O2 (±0.2 kcal/mol):

isomer                         enthalpy above the lowest of these (kcal/mol)
C#CC/C=C\CO[C@@H](C=C)CC(C)=O  2.1
C#CC/C=C/CO[C@@H](C=C)CC(C)=O  0.0

C12H19N3O (±0.7 kcal/mol):

isomer                                enthalpy above the lowest of these (kcal/mol)
c1onnc1C[C@@H]1CCC[C@@H]2CC[C@H]2NC1  19.8
CN(c1[nH]ccc1/C=N/O)C1CCCCC1          0.0